Conformers (computed, gas phase, atoms numbered as in the SMILES, hydrogens last, machine-learned potential, ±0.4 kJ/mol)

O=C(O[C@H]1CCCCCOC1)[C@H]1CCC[C@@H]2CCN[C@H]21

conformer	shape	ΔE (kJ/mol)
1	O1-C2-O3-C4 -5°; C2-O3-C4-C5 89°; O1-C2-C12-C13 -41°; C2 on C12 axial; C17 on C16 equatorial; N19 on C20 equatorial	0.00
2	O1-C2-O3-C4 0°; C2-O3-C4-C5 78°; O1-C2-C12-C13 -175°; C2 on C12 axial; C17 on C16 equatorial; N19 on C20 equatorial; hydrogen bond N19-H···O1 2.10 Å	3.27
3	O1-C2-O3-C4 1°; C2-O3-C4-C5 83°; O1-C2-C12-C13 -126°; C2 on C12 axial; C17 on C16 equatorial; N19 on C20 equatorial; hydrogen bond N19-H···O1 2.23 Å	3.56
4	O1-C2-O3-C4 1°; C2-O3-C4-C5 150°; O1-C2-C12-C13 -128°; C2 on C12 axial; C17 on C16 equatorial; N19 on C20 equatorial; hydrogen bond N19-H···O1 2.21 Å	4.97
5	O1-C2-O3-C4 0°; C2-O3-C4-C5 150°; O1-C2-C12-C13 -132°; C2 on C12 axial; C17 on C16 equatorial; N19 on C20 equatorial; hydrogen bond N19-H···O1 2.19 Å	10.58

CN[C@]12CCCCC[C@H]1C[C@H]2C[C@H]1CCCOC1

conformer	shape	ΔE (kJ/mol)
1	C1-N2-C3-C4 -66°; C10-C11-C12-C13 -64°; C11-C12-C13-C14 169°; C12 on C13 equatorial	0.00
2	C1-N2-C3-C4 72°; C10-C11-C12-C13 -180°; C11-C12-C13-C14 66°; C12 on C13 equatorial	2.16
3	C1-N2-C3-C4 -69°; C10-C11-C12-C13 -65°; C11-C12-C13-C14 173°; C12 on C13 equatorial	2.18
4	C1-N2-C3-C4 -65°; C10-C11-C12-C13 -176°; C11-C12-C13-C14 69°; C12 on C13 equatorial	2.98
5	C1-N2-C3-C4 -68°; C10-C11-C12-C13 -80°; C11-C12-C13-C14 63°; C12 on C13 equatorial	4.00

CN[C@]12CCCCC[C@H]1C[C@H]2C[C@@H]1CCCOC1

conformer	shape	ΔE (kJ/mol)
1	C1-N2-C3-C4 -65°; C10-C11-C12-C13 -78°; C11-C12-C13-C14 -175°	0.00
2	C1-N2-C3-C4 -70°; C10-C11-C12-C13 177°; C11-C12-C13-C14 -170°	11.18
3	C1-N2-C3-C4 67°; C10-C11-C12-C13 -75°; C11-C12-C13-C14 -167°; C12 on C13 axial	11.69
4	C1-N2-C3-C4 -70°; C10-C11-C12-C13 -82°; C11-C12-C13-C14 69°	11.74
5	C1-N2-C3-C4 -71°; C10-C11-C12-C13 -83°; C11-C12-C13-C14 54°	15.10

CN[C@]12CCCCC[C@H]1C[C@@H]2C[C@@H]1CCCOC1

conformer	shape	ΔE (kJ/mol)
1	C1-N2-C3-C4 -55°; C10-C11-C12-C13 79°; C11-C12-C13-C14 -159°; C12 on C13 axial	0.00
2	C1-N2-C3-C4 66°; C10-C11-C12-C13 79°; C11-C12-C13-C14 -68°; C12 on C13 equatorial	6.13
3	C1-N2-C3-C4 -46°; C10-C11-C12-C13 -37°; C11-C12-C13-C14 -153°; C12 on C13 equatorial	6.70
4	C1-N2-C3-C4 158°; C10-C11-C12-C13 76°; C11-C12-C13-C14 59°; C12 on C13 equatorial	8.48
5	C1-N2-C3-C4 67°; C10-C11-C12-C13 171°; C11-C12-C13-C14 -158°; C12 on C13 equatorial	10.31

CCC/C=C/c1cccc(CO)c1

conformer	shape	ΔE (kJ/mol)
1	C1-C2-C3-C4 -178°; C2-C3-C4-C5 -119°; C4-C5-C6-C7 -168°; C9-C10-C11-O12 -49°; C10-C11-O12-H28 -54°	0.00
2	C1-C2-C3-C4 66°; C2-C3-C4-C5 -117°; C4-C5-C6-C7 171°; C9-C10-C11-O12 -139°; C10-C11-O12-H28 56°	0.02
3	C1-C2-C3-C4 179°; C2-C3-C4-C5 118°; C4-C5-C6-C7 -10°; C9-C10-C11-O12 -134°; C10-C11-O12-H28 55°	0.04
4	C1-C2-C3-C4 -64°; C2-C3-C4-C5 118°; C4-C5-C6-C7 -12°; C9-C10-C11-O12 -134°; C10-C11-O12-H28 54°	0.05
5	C1-C2-C3-C4 -177°; C2-C3-C4-C5 -118°; C4-C5-C6-C7 172°; C9-C10-C11-O12 144°; C10-C11-O12-H28 -58°	0.05

CCC/C=C\c1cccc(CO)c1

conformer	shape	ΔE (kJ/mol)
1	C1-C2-C3-C4 180°; C2-C3-C4-C5 -107°; C4-C5-C6-C7 -143°; C9-C10-C11-O12 51°; C10-C11-O12-H28 52°	0.00
2	C1-C2-C3-C4 -178°; C2-C3-C4-C5 -109°; C4-C5-C6-C7 40°; C9-C10-C11-O12 -137°; C10-C11-O12-H28 56°	0.33
3	C1-C2-C3-C4 -64°; C2-C3-C4-C5 136°; C4-C5-C6-C7 -142°; C9-C10-C11-O12 -132°; C10-C11-O12-H28 54°	0.62
4	C1-C2-C3-C4 66°; C2-C3-C4-C5 -135°; C4-C5-C6-C7 -40°; C9-C10-C11-O12 -46°; C10-C11-O12-H28 -55°	0.71
5	C1-C2-C3-C4 -177°; C2-C3-C4-C5 -132°; C4-C5-C6-C7 141°; C9-C10-C11-O12 123°; C10-C11-O12-H28 -51°	0.77